Calculated positions (Å), relaxed molecules. Atoms in the order of the SMILES, hydrogens last

| atom | x (Å) | y (Å) | z (Å) |
| --- | --- | --- | --- |
| C1 | -2.013 | 1.929 | -3.319 |
| C2 | -1.845 | 1.407 | -2.246 |
| C3 | -1.610 | 0.754 | -0.961 |
| C4 | -0.365 | -0.125 | -0.997 |
| C5 | -0.133 | -0.848 | 0.308 |
| O6 | -0.956 | -0.864 | 1.200 |
| C7 | 1.207 | -1.520 | 0.479 |
| S8 | 2.398 | -0.287 | 1.062 |
| C9 | 1.752 | -0.013 | 2.721 |
| H10 | -2.176 | 2.394 | -4.258 |
| H11 | -2.475 | 0.151 | -0.687 |
| H12 | -1.501 | 1.506 | -0.180 |
| H13 | -0.456 | -0.881 | -1.782 |
| H14 | 0.523 | 0.461 | -1.238 |
| H15 | 1.131 | -2.335 | 1.196 |
| H16 | 1.596 | -1.887 | -0.470 |
| H17 | 2.381 | 0.751 | 3.171 |
| H18 | 1.816 | -0.926 | 3.309 |
| H19 | 0.723 | 0.333 | 2.690 |

Bonds of each atom but hydrogen, with their lengths:
C1: C2 1.205, H10 1.060
C2: C1 1.205, C3 1.460
C3: C2 1.460, C4 1.524, H11 1.089, H12 1.090
C4: C3 1.524, C5 1.510, H13 1.094, H14 1.091
C5: C4 1.510, O6 1.214, C7 1.509
O6: C5 1.214
C7: C5 1.509, S8 1.811, H15 1.088, H16 1.089
S8: C7 1.811, C9 1.801
C9: S8 1.801, H17 1.087, H18 1.088, H19 1.086

Double bond: C5=O6
Triple bond: C1#C2

SMILES: C#CCCC(=O)CSC


| atom | x (Å) | y (Å) | z (Å) |
| --- | --- | --- | --- |
| C1 | 2.723 | 2.523 | 0.855 |
| C2 | 1.262 | 2.572 | 0.512 |
| O3 | 0.656 | 3.578 | 0.238 |
| N4 | 0.640 | 1.319 | 0.537 |
| C5 | -0.677 | 1.163 | 0.246 |
| N6 | -1.337 | 0.055 | 0.181 |
| C7 | -0.669 | -1.144 | 0.431 |
| O8 | 0.440 | -1.270 | 0.924 |
| C9 | -1.484 | -2.346 | 0.027 |
| C10 | -1.524 | -2.458 | -1.475 |
| O11 | -0.791 | -1.886 | -2.235 |
| O12 | -2.479 | -3.318 | -1.877 |
| H13 | 2.860 | 2.107 | 1.853 |
| H14 | 3.249 | 1.880 | 0.150 |
| H15 | 3.130 | 3.527 | 0.814 |
| H16 | 1.144 | 0.477 | 0.788 |
| H17 | -1.192 | 2.093 | 0.040 |
| H18 | -1.029 | -3.252 | 0.425 |
| H19 | -2.501 | -2.260 | 0.402 |
| H20 | -2.424 | -3.355 | -2.839 |

Bonds of each atom but hydrogen, with their lengths:
C1: C2 1.502, H13 1.090, H14 1.090, H15 1.084
C2: C1 1.502, O3 1.206, N4 1.399
O3: C2 1.206
N4: C2 1.399, C5 1.358, H16 1.013
C5: N4 1.358, N6 1.291, H17 1.083
N6: C5 1.291, C7 1.395
C7: N6 1.395, O8 1.220, C9 1.507
O8: C7 1.220
C9: C7 1.507, C10 1.507, H18 1.089, H19 1.087
C10: C9 1.507, O11 1.201, O12 1.347
O11: C10 1.201
O12: C10 1.347, H20 0.964

Double bonds: C2=O3, C5=N6, C7=O8, C10=O11

C5=N6 Z: N4 and C7 on the same side

SMILES: CC(=O)N/C=N\C(=O)CC(=O)O